**Reaction enthalpies from bond strengths, calculated (gas phase, 298.15 K, bond dissociation enthalpies in kJ/mol, from a machine-learned potential, ±2 kJ/mol)**

CC(C)(C)C1CCC(Cl)C1 + ClCl -> Cl + CC(C)(C)C1CC(Cl)C(Cl)C1
Broken: H-C in CC(C)(C)C1CCC(Cl)C1 407.7, Cl-Cl in ClCl 242.0
Formed: H-Cl in Cl 431.1, C-Cl in CC(C)(C)C1CC(Cl)C(Cl)C1 348.4
ΔH = 649.7 - 779.5 = -129.8 kJ/mol

COCNC(=O)CCl + OO -> OCCl + COCNC(=O)O
Broken: C-C in COCNC(=O)CCl 356.8, O-O in OO 209.5
Formed: C-O in OCCl 395.7, C-O in COCNC(=O)O 458.1
ΔH = 566.3 - 853.8 = -287.5 kJ/mol

CC(=O)C(C)CCS + N -> CC(CCS)C(N)=O + C
Broken: C-C in CC(=O)C(C)CCS 354.3, N-H in N 448.6
Formed: C-N in CC(CCS)C(N)=O 418.0, C-H in C 438.0
ΔH = 802.9 - 856.0 = -53.1 kJ/mol

C#CC=CCC#CC + N -> CC#CCN + C#CC=C
Broken: C-C in C#CC=CCC#CC 384.3, N-H in N 448.6
Formed: C-N in CC#CCN 307.2, C-H in C#CC=C 472.7
ΔH = 832.9 - 779.9 = 53.0 kJ/mol